Tautomers, calculated (gas phase, 298.15 K, ±0.014 eV):

tautomer A	tautomer B	ΔH (A to B) (eV)	ΔG (A to B) (eV)
CC(=O)NC(=O)O	C=C(O)NC(=O)O	0.874	0.890
CC(=O)NC(=O)O	CC(=O)N=C(O)O	0.536	0.553
CC(=O)NC(=O)O	C=C(O)N=C(O)O	1.621	1.640
CC(=O)NC(=O)O	CC(O)=NC(=O)O	0.417	0.433